**Calculated electron affinities of radicals (gas phase, 298.15 K, from a machine-learned potential, ±0.5 kcal/mol)**

radical,anion,electron affinity (kcal/mol)
c1nsc2c1CCC[N]2,c1nsc2c1CCC[N-]2,43.7
CC=C=C[O],CC=C=C[O-],43.1
CN(C)C1=N[N]C(c2ccccc2)=C1,CN(C)c1cc(-c2ccccc2)[n-]n1,53.4
C=CCC#CC[S],C=CCC#CC[S-],52.6
O=C[CH]C(=O)NCCO,O=C[CH-]C(=O)NCCO,74.1
O=CCC(=O)[N]CCO,O=CCC(=O)[N-]CCO,79.6
[O]CCNC(=O)CC=O,O=CCC(=O)NCC[O-],62.2
O=C(F)[CH]CO,O=C(F)[CH-]CO,56.4
[O]CCC(=O)F,O=C(F)CC[O-],54.0